## Conformers (computed, gas phase, atoms numbered as in the SMILES, hydrogens last, ±0.1 kcal/mol)

### CC(C)c1cncn1CS[C@@]12CCC[C@@H]1CC2

conformer: shape | energy above the lowest (kcal/mol)
1: C1-C2-C4-C5 101°; C7-N8-C9-S10 106°; N8-C9-S10-C11 -62°; C9-S10-C11-C12 -58° | 0.00
2: C1-C2-C4-C5 53°; C7-N8-C9-S10 111°; N8-C9-S10-C11 -61°; C9-S10-C11-C12 -59° | 0.43
3: C1-C2-C4-C5 -17°; C7-N8-C9-S10 48°; N8-C9-S10-C11 66°; C9-S10-C11-C12 178° | 0.49
4: C1-C2-C4-C5 -66°; C7-N8-C9-S10 -105°; N8-C9-S10-C11 63°; C9-S10-C11-C12 62° | 0.51

### C=C[C@@H](C#N)N/C=C\C(F)F

1: C1-C2-C3-C4 -4°; C2-C3-N6-C7 165°; C3-N6-C7-C8 154°; C7-C8-C9-F10 -13° | 0.00
2: C1-C2-C3-C4 -1°; C2-C3-N6-C7 -63°; C3-N6-C7-C8 -154°; C7-C8-C9-F10 -105° | 0.19
3: C1-C2-C3-C4 -136°; C2-C3-N6-C7 164°; C3-N6-C7-C8 157°; C7-C8-C9-F10 -16° | 1.59
4: C1-C2-C3-C4 122°; C2-C3-N6-C7 -176°; C3-N6-C7-C8 -153°; C7-C8-C9-F10 133° | 1.71
5: C1-C2-C3-C4 118°; C2-C3-N6-C7 172°; C3-N6-C7-C8 157°; C7-C8-C9-F10 -20° | 2.41